Reaction thermochemistry, computed (isolated molecules, 298.15 K, ±0.7 kcal/mol):

reaction                                                                                                  reaction enthalpy (kcal/mol)
CSC1CCC(=O)C(NC(C)=O)C1 + hydrogen, [H][H] → CSC1CCC(O)C(NC(C)=O)C1                                       -13.3
CSC1CCC(=O)C(NC(C)=O)C1 + hydroxylamine, NO → CSC1CCC(=NO)C(NC(C)=O)C1 + water, O                         -9.7
CSC1CCC(=O)C(NC(C)=O)C1 + chlorine, ClCl → CSC1CCC(=O)C(Cl)(NC(C)=O)C1 + hydrogen chloride, Cl            -26.9
CSC1CCC(=O)C(NC(C)=O)C1 + hydrogen peroxide, OO → CC(=O)NC1CC(S(C)=O)CCC1=O + water, O                    -51.1
CSC1CCC(=O)C(NC(C)=O)C1 + chlorine, ClCl → CSC1CC(Cl)C(=O)C(NC(C)=O)C1 + hydrogen chloride, Cl            -27.0
CSC1CCC(=O)C(NC(C)=O)C1 + hydrogen cyanide, C#N → CSC1CCC(O)(C#N)C(NC(C)=O)C1                             -12.7
CSC1CCC(=O)C(NC(C)=O)C1 + methanol, CO → COC1(O)CCC(SC)CC1NC(C)=O                                         -10.2
CSC1CCC(=O)C(NC(C)=O)C1 + water, O → acetic acid, CC(=O)O + CSC1CCC(=O)C(N)C1                             8.4
CSC1CCC(=O)C(O)C1 + water, O → CSC1CCC(O)(O)C(O)C1                                                        -8.3
CSC1CCC(=O)C(O)C1 + methylamine, CN → CN=C1CCC(SC)CC1O + water, O                                         -1.7
CSC1CCC(=O)C(O)C1 + hydrogen peroxide, OO → CS(=O)C1CCC(=O)C(O)C1 + water, O                              -51.9
CSC1CCC(=O)C(O)C1 + hydrogen cyanide, C#N → CSC1CCC(O)(C#N)C(O)C1                                         -11.8
CSC1CCC(=O)C(O)C1 → CSC1C=CC(=O)CC1 + water, O                                                            9.4
CSC1CCC(=O)C(O)C1 + methanol, CO → COC1(O)CCC(SC)CC1O                                                     -11.5
CSC1CCC(=O)C(O)C1 + hydrogen, [H][H] → CSC1CCC(O)C(O)C1                                                   -15.1
CSC1CCC(=O)C(O)C1 + hydroxylamine, NO → CSC1CCC(=NO)C(O)C1 + water, O                                     -9.6
CSC1CCC(=O)C(OC(C)=O)C1 + hydrogen peroxide, OO → CC(=O)OC1CC(S(C)=O)CCC1=O + water, O                    -51.7
CSC1CCC(=O)C(OC(C)=O)C1 + methanol, CO → COC1(O)CCC(SC)CC1OC(C)=O                                         -11.7
CSC1CCC(=O)C(OC(C)=O)C1 + water, O → CSC1CCC(O)(O)C(OC(C)=O)C1                                            -8.1
CSC1CCC(=O)C(OC(C)=O)C1 + hydrogen cyanide, C#N → CSC1CCC(O)(C#N)C(OC(C)=O)C1                             -14.4
CSC1CCC(=O)C(OC(C)=O)C1 + hydroxylamine, NO → CSC1CCC(=NO)C(OC(C)=O)C1 + water, O                         -10.8
CSC1CCC(=O)C(OC(C)=O)C1 + methane, C → ethane, CC + CSC1CCC(=O)C(OC=O)C1                                  10.5
CSC1CCC(=O)C(OC(C)=O)C1 + methylamine, CN → CN=C1CCC(SC)CC1OC(C)=O + water, O                             -0.7
CSC1CCC(=O)C(OC(C)=O)C1 + water, O → acetic acid, CC(=O)O + CSC1CCC(=O)C(O)C1                             0.2
CSC1CCC(=O)C([N+](=O)[O-])C1 + chlorine, ClCl → CSC1(Cl)CCC(=O)C([N+](=O)[O-])C1 + hydrogen chloride, Cl  -30.5
CSC1CCC(=O)C([N+](=O)[O-])C1 + chlorine, ClCl → CSC1CC(Cl)C(=O)C([N+](=O)[O-])C1 + hydrogen chloride, Cl  -26.1
CSC1CCC(=O)C([N+](=O)[O-])C1 + hydrogen, [H][H] → CSC1CCC(O)C([N+](=O)[O-])C1                             -20.2
CSC1CCC(=O)C([N+](=O)[O-])C1 + hydrogen peroxide, OO → CS(=O)C1CCC(=O)C([N+](=O)[O-])C1 + water, O        -51.2
CSC1CCC(=O)C([N+](=O)[O-])C1 + methanol, CO → COC1(O)CCC(SC)CC1[N+](=O)[O-]                               -15.2
CSC1CCC(=O)C([N+](=O)[O-])C1 + water, O → CSC1CCC(O)(O)C([N+](=O)[O-])C1                                  -11.6
CSC1CCC(=O)C([N+](=O)[O-])C1 + hydrogen cyanide, C#N → CSC1CCC(O)(C#N)C([N+](=O)[O-])C1                   -15.3
CSC1CCC(=O)C([N+](=O)[O-])C1 + methylamine, CN → CN=C1CCC(SC)CC1[N+](=O)[O-] + water, O                   -2.9
CSC1CCC(=O)CC1 + water, O → CSC1CCC(O)(O)CC1                                                              -7.5
CSC1CCC(=O)CC1 + hydrogen, [H][H] → CSC1CCC(O)CC1                                                         -15.3
CSC1CCC(=O)CC1 + hydrogen cyanide, C#N → CSC1CCC(O)(C#N)CC1                                               -12.7
CSC1CCC(=O)CC1 + chlorine, ClCl → CSC1CCC(=O)C(Cl)C1 + hydrogen chloride, Cl                              -28.6
CSC1CCC(=O)CC1 + methanol, CO → COC1(O)CCC(SC)CC1                                                         -11.1
CSC1CCC(=O)CC1 + hydroxylamine, NO → CSC1CCC(=NO)CC1 + water, O                                           -11.3
CSC1CCC(=O)CC1 + methylamine, CN → CN=C1CCC(SC)CC1 + water, O                                             -0.4
CSC1CCC(=O)CC1 + chlorine, ClCl → O=C1CCC(SCCl)CC1 + hydrogen chloride, Cl                                -26.6
CSC1CCCCC1=O + chlorine, ClCl → CSC1(Cl)CCCCC1=O + hydrogen chloride, Cl                                  -28.4
CSC1CCCCC1=O + methanol, CO → COC1(O)CCCCC1SC                                                             -11.8
CSC1CCCCC1=O + hydrogen cyanide, C#N → CSC1CCCCC1(O)C#N                                                   -13.9
CSC1CCCCC1=O + chlorine, ClCl → O=C1CCCCC1SCCl + hydrogen chloride, Cl                                    -26.5
CSC1CCCCC1=O + hydroxylamine, NO → CSC1CCCCC1=NO + water, O                                               -9.1
CSC1CCCCC1=O + hydrogen, [H][H] → CSC1CCCCC1O                                                             -16.4
CSC1CCCCC1=O + water, O → CSC1CCCCC1(O)O                                                                  -8.6
CSC1CCCCC1=O + methylamine, CN → CN=C1CCCCC1SC + water, O                                                 -0.7